Acidities, computed (gas phase, 298.15 K, ±2 kJ/mol)

**CC(C)C1CCCC([N+](=O)[O-])N1**

ion formed: atom; deprotonation enthalpy (kJ/mol)
- CC(C)C1CCC[C-]([N+](=O)[O-])N1: C; 1488

**CC(C)C1CCCCN1**

- CC(C)C1CCCC[N-]1: N; 1619

**CC1CCCC(C(=O)O)N1**

- CC1CCCC(C(=O)[O-])N1: O; 1423
- CC1CCC[C-](C(=O)O)N1: C; 1536

**CC1CCCC(C)N1**

- CC1CCCC(C)[N-]1: N; 1622

**CC1CCCC(C=O)N1**

- CC1CCC[C-](C=O)N1: C; 1507
- CC1CCCC(C=O)[N-]1: N; 1578